Geometry, calculated (isolated molecules, Å, at the energy minimum):

Cc1ccc(/C=C\C=C\c2ccccc2)cc1, C17H16:

Rotational constants (GHz): 0.972, 0.185, 0.159

33
C17H16
C 0.8628 3.2121 -4.1485
C 1.3604 2.2497 -3.1086
C 0.6406 1.0978 -2.7935
C 1.0774 0.2226 -1.8074
C 2.2552 0.4742 -1.0962
C 2.7583 -0.4196 -0.0452
C 2.0349 -1.0700 0.8887
C 0.6092 -0.9606 1.1077
C -0.0397 -1.7103 2.0186
C -1.4671 -1.6571 2.3301
C -2.3787 -0.8810 1.6019
C -3.7237 -0.8666 1.9379
C -4.1926 -1.6275 3.0066
C -3.3010 -2.4036 3.7363
C -1.9534 -2.4184 3.3977
C 2.9951 1.6097 -1.4404
C 2.5508 2.4850 -2.4214
H 0.3151 2.6938 -4.9337
H 0.1883 3.9455 -3.7044
H 1.6868 3.7559 -4.6067
H -0.2681 0.8744 -3.3379
H 0.5189 -0.6820 -1.6113
H 3.8353 -0.5383 -0.0127
H 2.5709 -1.7125 1.5787
H 0.0689 -0.2204 0.5327
H 0.5368 -2.4295 2.5925
H -2.0368 -0.2896 0.7640
H -4.4118 -0.2639 1.3620
H -5.2424 -1.6167 3.2625
H -3.6528 -2.9992 4.5669
H -1.2617 -3.0255 3.9672
H 3.9247 1.8101 -0.9234
H 3.1393 3.3614 -2.6608

c1cc(C2CC2)c(C2CC2)cn1, C11H13N:

Rotational constants (GHz): 1.163, 0.920, 0.554

25
C11H13N
C -1.8905 1.9626 -1.0825
C -1.4392 1.5190 0.1509
C -0.3811 0.6133 0.2190
C 0.1430 0.1241 1.5141
C 0.2040 1.0602 2.6989
C -0.7876 -0.0569 2.6899
C 0.1758 0.1855 -0.9949
C 1.3068 -0.7830 -1.0379
C 1.0558 -2.2412 -0.7508
C 1.4005 -1.7953 -2.1433
C -0.3517 0.7091 -2.1750
N -1.3624 1.5768 -2.2460
H -2.7144 2.6627 -1.1402
H -1.9175 1.8845 1.0499
H 0.9451 -0.5928 1.4387
H -0.1610 2.0642 2.5411
H 1.0593 0.9799 3.3516
H -1.8276 0.1864 2.5315
H -0.6086 -0.9035 3.3345
H 2.2525 -0.3994 -0.6754
H 1.7998 -2.7849 -0.1883
H 0.0324 -2.5297 -0.5619
H 0.6090 -1.8116 -2.8768
H 2.3806 -2.0349 -2.5252
H 0.0772 0.4050 -3.1220

CO/C(C)=N\Cc1cccs1, C8H11NOS:

Rotational constants (GHz): 1.917, 0.637, 0.537

22
C8H11NOS
C -2.6294 -0.1414 1.0782
O -1.4003 0.5452 0.8850
C -1.1449 1.1183 -0.3265
C -2.2803 1.3092 -1.2802
N 0.0245 1.5048 -0.6230
C 1.0802 1.2591 0.3602
C 1.6648 -0.1147 0.2249
C 2.8780 -0.4413 -0.3133
C 3.1341 -1.8407 -0.3192
C 2.1033 -2.5550 0.2173
S 0.8265 -1.5341 0.7299
H -3.4861 0.5102 0.9160
H -2.6210 -0.4726 2.1112
H -2.6960 -1.0102 0.4239
H -1.8899 1.7849 -2.1722
H -3.0550 1.9391 -0.8434
H -2.7362 0.3575 -1.5509
H 1.8787 1.9714 0.1621
H 0.7253 1.4211 1.3794
H 3.5614 0.3026 -0.6951
H 4.0357 -2.2910 -0.7041
H 2.0267 -3.6221 0.3396

O=C(O)CC=C=C[N+](=O)[O-], C5H5NO4:

Rotational constants (GHz): 4.810, 0.442, 0.432

15
C5H5NO4
O 2.8094 1.1956 0.3509
C 2.3872 0.5456 -0.5667
O 3.1741 -0.0065 -1.5071
C 0.9334 0.2580 -0.8418
C 0.0623 0.6822 0.3012
C -0.8983 -0.0593 0.7741
C -1.8567 -0.8142 1.2395
N -3.1989 -0.7363 0.6631
O -4.0330 -1.4762 1.1671
O -3.3984 0.0358 -0.2595
H 4.0823 0.2330 -1.2831
H 0.6628 0.8124 -1.7437
H 0.8100 -0.7972 -1.0747
H 0.2454 1.6558 0.7393
H -1.7818 -1.5285 2.0416

C[C@@H]([C@@H]1CNC[C@H]2SC[C@@H]12)N1CC[C@H]2CNC[C@@H]21, C14H25N3S:

Rotational constants (GHz): 0.727, 0.221, 0.205

43
C14H25N3S
C -1.3452 -1.0388 1.7653
C -0.7895 -0.4136 0.4809
C -1.3470 0.9909 0.2178
C -2.8695 1.0110 0.3124
N -3.3618 2.3550 0.0597
C -3.1908 2.7118 -1.3346
C -1.7333 2.6504 -1.7249
S -0.5698 3.8962 -1.0362
C 0.4059 2.3409 -1.0776
C -0.8760 1.4961 -1.1550
N 0.6712 -0.3976 0.4019
C 1.4013 0.1107 1.5940
C 2.7031 -0.7326 1.6998
C 2.7550 -1.3733 0.3264
C 3.3882 -2.6873 -0.0747
N 2.5946 -3.0434 -1.2858
C 1.3333 -2.2535 -1.3045
C 1.2919 -1.6631 0.0899
H -0.7708 -1.9226 2.0443
H -1.3211 -0.3390 2.6009
H -2.3785 -1.3520 1.6259
H -1.1111 -1.0425 -0.3569
H -0.9771 1.6743 0.9895
H -3.2853 0.2747 -0.3999
H -3.1855 0.7170 1.3116
H -4.3363 2.4236 0.3153
H -3.7339 2.0218 -2.0028
H -3.5828 3.7149 -1.5060
H -1.6511 2.6801 -2.8122
H 1.0055 2.2839 -1.9843
H 1.0330 2.1832 -0.2082
H -0.8009 0.6445 -1.8373
H 1.6275 1.1705 1.4674
H 0.8116 0.0165 2.5083
H 3.5659 -0.1182 1.9475
H 2.5973 -1.4989 2.4695
H 3.0418 -0.6138 -0.4077
H 4.4435 -2.6065 -0.3301
H 3.2814 -3.4276 0.7247
H 2.3961 -4.0313 -1.3033
H 1.3935 -1.4537 -2.0468
H 0.4870 -2.8930 -1.5529
H 0.9884 -2.4657 0.7887

C=Cc1cccc(C)c1, C9H10:

Rotational constants (GHz): 2.847, 1.282, 0.889

19
C9H10
C -2.3511 1.5218 -1.5188
C -1.0157 1.5381 -1.5715
C -0.0940 0.7223 -0.7703
C 1.2780 0.8393 -0.9965
C 2.1836 0.0834 -0.2607
C 1.7282 -0.7950 0.7122
C 0.3595 -0.9278 0.9623
C -0.1326 -1.8515 2.0410
C -0.5330 -0.1691 0.2152
H -2.8968 0.8704 -0.8511
H -2.9329 2.1710 -2.1555
H -0.5366 2.2149 -2.2703
H 1.6335 1.5235 -1.7558
H 3.2437 0.1795 -0.4484
H 2.4339 -1.3836 1.2839
H 0.4821 -2.7482 2.0999
H -0.0950 -1.3619 3.0148
H -1.1622 -2.1536 1.8604
H -1.5928 -0.2735 0.4093